Isomers (calculated, gas phase, 298.15 K)

C11H11F3OSi (±0.3 kcal/mol)

isomer	relative enthalpy (kcal/mol)
O=C(/C=C\[SiH3])Cc1ccc(C(F)(F)F)cc1	0.0
O=C(/C=C/[SiH3])Cc1ccc(C(F)(F)F)cc1	1.0

C7H12N2O4S (±0.6 kcal/mol)

isomer	relative enthalpy (kcal/mol)
CS(=O)(=O)[C@@H]1CCN(C(N)=O)C(=O)C1	0.0
NS(=O)(=O)[C@@H]1C[C@]2(/C=N\O)CC[C@@H]2O1	88.0
CCO[C@@]1(NO)C[C@@]2([N+](=O)[O-])C[C@]21S	163.6

C13H22O2 (±0.2 kcal/mol)

isomer	relative enthalpy (kcal/mol)
CC(C)[C@@H]1CC[C@@H](C(=O)O)[C@H](C2CC2)C1	0.0
CC(C)[C@@H]1CC[C@@H](C(=O)O)[C@@H](C2CC2)C1	1.5
CC(C)[C@@H]1CC[C@H](C(=O)O)[C@H](C2CC2)C1	1.5
CC(C)[C@@H]1CC[C@H](C(=O)O)[C@@H](C2CC2)C1	2.1